**Bonds broken and formed (calculated, isolated molecules, 298.15 K, bond dissociation enthalpies in kJ/mol, ±2 kJ/mol)**

CSN1CCN(C2CC2)CC1 + hydrogen ([H][H]) -> cyclopropane (C1CC1) + CSN1CCNCC1; broken C-N in CSN1CCN(C2CC2)CC1 387.0, H-H in hydrogen ([H][H]) 435.4; formed C-H in cyclopropane (C1CC1) 454.7, N-H in CSN1CCNCC1 400.2; ΔH 822.4 - 854.9 = -32.5 kJ/mol

C=CCC(N)COC + chlorine (ClCl) -> COCCl + C=CCC(N)Cl; broken C-C in C=CCC(N)COC 334.6, Cl-Cl in chlorine (ClCl) 242.0; formed C-Cl in COCCl 349.0, C-Cl in C=CCC(N)Cl 346.5; ΔH 576.6 - 695.5 = -118.9 kJ/mol